Isomers, computed (isolated molecules, 298.15 K)

**C10H11NO3 (±3 kJ/mol)**

isomer: ΔH relative to the lowest isomer listed (kJ/mol)
CC(=O)O/C=N/COc1ccccc1: 0
COCC(=O)C(=O)Cc1ccncc1: 68

**C13H18N2O (±3 kJ/mol)**

CC(=O)N[C@H]1CCC[C@@H](c2ccccc2)N1: 0
C=CCCNC(=O)[C@H](N)Cc1ccccc1: 70
N[C@H](C(=O)NCc1ccccc1)C1CCC1: 98
C=C[C@H](O/C=C/N(C)C)c1ccc(N)cc1: 264

**C11H13Cl (±0.9 kJ/mol)**

ClCC/C=C/Cc1ccccc1: 0
ClCC/C=C\Cc1ccccc1: 5

**C6H9NO4 (±0.9 kJ/mol)**

O=C[C@H]1CCC[C@H]([N+](=O)[O-])O1: 0
O=C[C@H]1CCC[C@@H]([N+](=O)[O-])O1: 11

**C13H27N5 (±1.2 kJ/mol)**

C=C[C@]12CNC[C@H](NC)C[C@H]1NCN2CN(C)C: 0
C=C[C@]12CNC[C@@H](NC)C[C@H]1NCN2CN(C)C: 5
C=C[C@]12CNC[C@H](NC)C[C@@H]1NCN2CN(C)C: 9
C=C[C@]12CNC[C@@H](NC)C[C@@H]1NCN2CN(C)C: 13

**C6H7NO2 (±1.7 kJ/mol)**

OCc1cccnc1O: 0
C#C[C@H]1COC(=O)[C@@H]1N: 157